Vibrations of C=C[C@H]1CC[C@H]2CC[C@@H]2C[C@@H]1CCCn1cncn1, C16H25N3, calculated (isolated molecules, harmonic)

Harmonic vibrations (cm^-1): 15, 25, 38, 56, 78, 86, 105, 126, 168, 183, 196, 213, 268, 283, 294, 300, 326, 362, 384, 420, 454, 459, 503, 529, 565, 637, 664, 679, 691, 692, 750, 788, 826, 840, 849, 860, 870, 899, 912, 930, 941, 945, 948, 962, 971, 983, 1013, 1024, 1031, 1038, 1056, 1059, 1077, 1089, 1094, 1120, 1132, 1142, 1154, 1166, 1169, 1176, 1210, 1221, 1228, 1232, 1245, 1257, 1263, 1270, 1284, 1294, 1299, 1306, 1308, 1320, 1322, 1332, 1341, 1352, 1363, 1370, 1375, 1379, 1395, 1398, 1402, 1417, 1419, 1462, 1473, 1482, 1486, 1490, 1493, 1497, 1499, 1505, 1509, 1552, 1690, 2977, 2991, 3008, 3018, 3022, 3024, 3029, 3031, 3033, 3053, 3054, 3056, 3064, 3068, 3072, 3079, 3091, 3111, 3118, 3123, 3135, 3142, 3233, 3258, 3273
Zero-point energy: 1031.3 kJ/mol
Entropy at 298.15 K (vibrations below 60 cm^-1 counted as 60): 573.4 J/(mol K)
Rotational constants (GHz): 0.588, 0.198, 0.172